**Calculated geometry (gas phase, Å, at the energy minimum)**

C[Si](C)(C)C/C(O)=C\Br, C6H13BrOSi

Rotational constants (GHz): 1.415, 0.529, 0.442

22
C[Si](C)(C)C/C(O)=C\Br
H 1.4944 -3.2691 1.1530
H -1.7783 -0.3323 -2.1535
H 1.4366 0.9101 1.2587
H 2.0014 0.1888 -0.2530
H -1.0331 2.6913 -1.6374
H 0.6680 2.3008 -1.8792
H 0.1454 3.0874 -0.3888
O 0.5440 -1.1172 2.3602
Br 2.4273 -2.4658 -1.0441
C 1.5862 -2.3287 0.6318
H -0.9424 -1.5862 -1.2343
C 1.1519 -1.1671 1.1336
H -1.5351 1.4793 1.6970
C -0.8366 -0.5898 -1.6657
H -1.9551 -0.1984 1.3744
C 1.2058 0.1671 0.4918
H -2.7122 1.0952 0.4387
H -0.0620 -0.6434 -2.4311
C -1.7811 0.7701 0.9057
H 0.5168 -2.0018 2.7350
C -0.1294 2.3415 -1.1359
Si -0.4125 0.6683 -0.3568

C[Si](C)(C)C/C(O)=C/CC(=O)O, C8H16O3Si

Rotational constants (GHz): 1.920, 0.341, 0.326

28
C[Si](C)(C)C/C(O)=C/CC(=O)O
H 0.4655 -0.2956 -3.8427
O -0.6869 1.4509 3.6333
C -0.2548 0.7401 0.5076
H 0.2410 0.4972 2.3472
C -1.5599 0.9739 0.7187
H -2.0553 -0.3700 2.3218
H -1.1742 -1.7980 -1.6783
H -2.1443 1.3798 -0.0921
H 2.0967 0.2740 -3.4902
C -1.7821 1.5457 3.1229
C 1.3875 -0.5358 -3.3112
H -3.3410 0.7699 1.8979
O -2.6594 2.4865 3.4910
C -0.2268 -2.0799 -1.2165
H 1.8016 -1.4423 -3.7549
H -0.4064 -2.2320 -0.1514
C 0.4221 0.8777 -0.8098
H 3.0596 -2.1732 -1.0297
Si 1.0741 -0.7680 -1.4826
H 3.4188 -0.4689 -0.7528
C 2.6596 -1.2420 -0.6251
H 2.4913 -1.3709 0.4434
C -2.2677 0.6564 2.0145
H 0.0862 -3.0331 -1.6454
H -2.2248 3.0197 4.1698
H 1.2664 1.5669 -0.7170
H -0.2752 1.2982 -1.5363
O 0.5884 0.2729 1.4679